Bond lengths and angles, calculated (gas phase, atoms numbered as in the SMILES, hydrogens last):

CC(C)N(O)c1cc(Br)c[nH]1:

bond: length (Å)
C1-C2: 1.517
C2-C3: 1.522
C2-N4: 1.475
N4-O5: 1.438
N4-C6: 1.411
C6:C7: 1.377
C7:C8: 1.422
C8-Br9: 1.870
C8:C10: 1.366
C10:N11: 1.378
N11:C6: 1.359
C1-H12: 1.089
C1-H13: 1.089
C1-H14: 1.090
C2-H15: 1.091
C3-H16: 1.088
C3-H17: 1.089
C3-H18: 1.089
O5-H19: 0.960
C7-H20: 1.074
C10-H21: 1.073
N11-H22: 1.002

angle: value (degrees)
C1-C2-C3: 112.1
C1-C2-N4: 109.0
C3-C2-N4: 113.2
C2-N4-O5: 109.0
C2-N4-C6: 113.5
O5-N4-C6: 107.5
N4-C6-C7: 130.3
N4-C6-N11: 120.7
C7-C6-N11: 108.8
C6-C7-C8: 105.5
C7-C8-Br9: 125.3
C7-C8-C10: 109.3
Br9-C8-C10: 125.4
C8-C10-N11: 106.4

CC(C)N(O)c1ccn(C[C@@H]2CCCCCNC2)c1:

bond: length (Å)
C1-C2: 1.523
C2-C3: 1.517
C2-N4: 1.475
N4-O5: 1.437
N4-C6: 1.418
C6:C7: 1.421
C7:C8: 1.377
C8:N9: 1.362
N9-C10: 1.450
C10-C11: 1.528
C11-C12: 1.529
C12-C13: 1.532
C13-C14: 1.541
C14-C15: 1.527
C15-C16: 1.520
C16-N17: 1.458
N17-C18: 1.463
N9:C19: 1.376
C19:C6: 1.375
C18-C11: 1.530
C1-H20: 1.089
C1-H21: 1.090
C1-H22: 1.089
C2-H23: 1.091
C3-H24: 1.089
C3-H25: 1.089
C3-H26: 1.089
O5-H27: 0.960
C7-H28: 1.076
C8-H29: 1.076
C10-H30: 1.088
C10-H31: 1.092
C11-H32: 1.096
C12-H33: 1.094
C12-H34: 1.094
C13-H35: 1.091
C13-H36: 1.091
C14-H37: 1.095
C14-H38: 1.091
C15-H39: 1.093
C15-H40: 1.093
C16-H41: 1.099
C16-H42: 1.091
N17-H43: 1.008
C18-H44: 1.093
C18-H45: 1.095
C19-H46: 1.074

angle: value (degrees)
C1-C2-C3: 112.0
C1-C2-N4: 113.1
C3-C2-N4: 109.4
C2-N4-O5: 107.5
C2-N4-C6: 113.0
O5-N4-C6: 107.7
N4-C6-C7: 125.1
N4-C6-C19: 127.2
C7-C6-C19: 107.6
C6-C7-C8: 106.6
C7-C8-N9: 108.8
C8-N9-C10: 125.3
C8-N9-C19: 109.1
C10-N9-C19: 124.7

CC(C)N(O)c1cnnnc1S(=O)(=O)N[P@@](CS)CP(C)C:

bond: length (Å)
C1-C2: 1.522
C2-C3: 1.518
C2-N4: 1.467
N4-O5: 1.403
N4-C6: 1.362
C6:C7: 1.407
C7:N8: 1.323
N8:N9: 1.324
N9:N10: 1.317
N10:C11: 1.327
C11-S12: 1.798
S12=O13: 1.422
S12=O14: 1.435
S12-N15: 1.608
N15-P16: 1.738
P16-C17: 1.839
C17-S18: 1.814
P16-C19: 1.839
C19-P20: 1.854
P20-C21: 1.834
P20-C22: 1.836
C11:C6: 1.407
C1-H23: 1.089
C1-H24: 1.090
C1-H25: 1.088
C2-H26: 1.090
C3-H27: 1.089
C3-H28: 1.087
C3-H29: 1.089
O5-H30: 0.970
C7-H31: 1.079
N15-H32: 1.014
C17-H33: 1.092
C17-H34: 1.087
S18-H35: 1.338
C19-H36: 1.092
C19-H37: 1.093
C21-H38: 1.089
C21-H39: 1.091
C21-H40: 1.090
C22-H41: 1.091
C22-H42: 1.089
C22-H43: 1.090

angle: value (degrees)
C1-C2-C3: 112.2
C1-C2-N4: 111.4
C3-C2-N4: 109.3
C2-N4-O5: 110.6
C2-N4-C6: 121.5
O5-N4-C6: 114.2
N4-C6-C7: 122.7
N4-C6-C11: 125.3
C7-C6-C11: 111.8
C6-C7-N8: 123.8
C7-N8-N9: 120.5
N8-N9-N10: 119.3
N9-N10-C11: 122.3
N10-C11-S12: 112.3

CC(C)N(O)c1nsc(OC[C@@H]2C[C@@H]3[C@H](C=O)C[C@@]3(F)CO2)n1:

bond: length (Å)
C1-C2: 1.523
C2-C3: 1.517
C2-N4: 1.468
N4-O5: 1.422
N4-C6: 1.391
C6:N7: 1.311
N7:S8: 1.662
S8:C9: 1.723
C9-O10: 1.323
O10-C11: 1.439
C11-C12: 1.517
C12-C13: 1.538
C13-C14: 1.507
C14-C15: 1.554
C15-C16: 1.508
C16=O17: 1.206
C15-C18: 1.563
C18-C19: 1.534
C19-F20: 1.405
C19-C21: 1.501
C21-O22: 1.424
C9:N23: 1.300
N23:C6: 1.373
O22-C12: 1.430
C19-C14: 1.519
C1-H24: 1.089
C1-H25: 1.088
C1-H26: 1.089
C2-H27: 1.089
C3-H28: 1.089
C3-H29: 1.089
C3-H30: 1.089
O5-H31: 0.961
C11-H32: 1.087
C11-H33: 1.086
C12-H34: 1.096
C13-H35: 1.089
C13-H36: 1.089
C14-H37: 1.094
C15-H38: 1.090
C16-H39: 1.104
C18-H40: 1.087
C18-H41: 1.088
C21-H42: 1.096
C21-H43: 1.087

angle: value (degrees)
C1-C2-C3: 112.1
C1-C2-N4: 112.3
C3-C2-N4: 109.0
C2-N4-O5: 109.7
C2-N4-C6: 116.9
O5-N4-C6: 110.7
N4-C6-N7: 121.2
N4-C6-N23: 118.0
N7-C6-N23: 120.6
C6-N7-S8: 107.3
N7-S8-C9: 91.5
S8-C9-O10: 120.4
S8-C9-N23: 113.4
O10-C9-N23: 126.2

CC(C)N(O)c1nsc(OC[C@@H]2C[C@@H]3[C@H](C=O)C[C@]3(F)CO2)n1:

bond: length (Å)
C1-C2: 1.519
C2-C3: 1.521
C2-N4: 1.476
N4-O5: 1.420
N4-C6: 1.374
C6:N7: 1.315
N7:S8: 1.663
S8:C9: 1.724
C9-O10: 1.323
O10-C11: 1.439
C11-C12: 1.516
C12-C13: 1.519
C13-C14: 1.529
C14-C15: 1.570
C15-C16: 1.494
C16=O17: 1.208
C15-C18: 1.541
C18-C19: 1.530
C19-F20: 1.394
C19-C21: 1.510
C21-O22: 1.414
C9:N23: 1.300
N23:C6: 1.373
O22-C12: 1.421
C19-C14: 1.541
C1-H24: 1.090
C1-H25: 1.087
C1-H26: 1.088
C2-H27: 1.089
C3-H28: 1.089
C3-H29: 1.090
C3-H30: 1.089
O5-H31: 0.972
C11-H32: 1.088
C11-H33: 1.087
C12-H34: 1.096
C13-H35: 1.093
C13-H36: 1.090
C14-H37: 1.088
C15-H38: 1.090
C16-H39: 1.105
C18-H40: 1.089
C18-H41: 1.086
C21-H42: 1.088
C21-H43: 1.096

angle: value (degrees)
C1-C2-C3: 113.0
C1-C2-N4: 111.2
C3-C2-N4: 112.3
C2-N4-O5: 107.8
C2-N4-C6: 120.4
O5-N4-C6: 111.0
N4-C6-N7: 119.9
N4-C6-N23: 119.7
N7-C6-N23: 120.3
C6-N7-S8: 107.6
N7-S8-C9: 91.2
S8-C9-O10: 120.4
S8-C9-N23: 113.7
O10-C9-N23: 125.9

CC(C)N1[C@@H](N)[C@]2(C(=O)O)S[C@@H](OC(F)(F)F)C[C@H]12:

bond: length (Å)
C1-C2: 1.519
C2-C3: 1.520
C2-N4: 1.456
N4-C5: 1.466
C5-N6: 1.446
C5-C7: 1.558
C7-C8: 1.524
C8=O9: 1.198
C8-O10: 1.338
C7-S11: 1.815
S11-C12: 1.812
C12-O13: 1.435
O13-C14: 1.342
C14-F15: 1.342
C14-F16: 1.316
C14-F17: 1.333
C12-C18: 1.516
C18-C19: 1.531
C19-N4: 1.486
C19-C7: 1.540
C1-H20: 1.090
C1-H21: 1.089
C1-H22: 1.090
C2-H23: 1.101
C3-H24: 1.090
C3-H25: 1.089
C3-H26: 1.090
C5-H27: 1.096
N6-H28: 1.009
N6-H29: 1.013
O10-H30: 0.980
C12-H31: 1.088
C18-H32: 1.089
C18-H33: 1.090
C19-H34: 1.087

angle: value (degrees)
C1-C2-C3: 111.0
C1-C2-N4: 108.7
C3-C2-N4: 109.9
C2-N4-C5: 120.6
C2-N4-C19: 120.1
C5-N4-C19: 91.9
N4-C5-N6: 117.0
N4-C5-C7: 88.2
N6-C5-C7: 117.7
C5-C7-C8: 117.8
C5-C7-S11: 117.1
C5-C7-C19: 86.5
C8-C7-S11: 109.4
C8-C7-C19: 114.4